Calculated positions (Å), relaxed molecules. Atoms in no particular order

Positions:
Cl1 1.654 -1.801 2.813
C2 -0.110 0.227 0.520
H3 0.517 0.230 3.088
H4 2.107 0.389 -0.873
H5 0.580 1.009 0.810
C6 -1.372 -1.740 1.098
H7 -1.152 1.578 -2.397
C8 -0.336 1.253 -1.761
F9 2.403 2.261 -0.264
C10 -0.681 0.238 -0.756
C11 0.869 1.789 -1.985
H12 0.996 2.541 -2.753
H13 -1.631 -2.510 1.813
F14 3.163 1.483 -2.156
C15 -1.967 -1.724 -0.158
C16 2.122 1.396 -1.286
H17 -2.696 -2.477 -0.421
C18 0.188 -0.762 2.797
H19 -0.476 -1.165 3.554
C20 -1.630 -0.737 -1.075
H21 -2.098 -0.723 -2.050
C22 -0.448 -0.758 1.445

Bonds of each atom but hydrogen, with their lengths:
Cl1: C18 1.797
C2: H5 1.082, C10 1.398, C22 1.393
C6: H13 1.082, C15 1.390, C22 1.392
C8: H7 1.084, C10 1.469, C11 1.338
F9: C16 1.368
C10: C2 1.398, C8 1.469, C20 1.397
C11: C8 1.338, H12 1.082, C16 1.488
F14: C16 1.359
C15: C6 1.390, H17 1.081, C20 1.389
C16: H4 1.089, F9 1.368, C11 1.488, F14 1.359
C18: Cl1 1.797, H3 1.085, H19 1.085, C22 1.494
C20: C10 1.397, C15 1.389, H21 1.082
C22: C2 1.393, C6 1.392, C18 1.494

Double bond: C8=C11
Aromatic bonds: C2:C10, C2:C22, C6:C15, C6:C22, C10:C20, C15:C20

SMILES: FC(F)/C=C\c1cccc(CCl)c1

Atoms in the order of the SMILES: F9, C16, F14, C11, C8, C10, C20, C15, C6, C22, C18, Cl1, C2


Positions:
C1 -2.760 1.871 1.730
C2 0.039 -2.195 -1.054
C3 -0.455 1.705 0.887
C4 1.758 -0.119 -1.372
H5 -3.688 1.413 2.038
O6 2.615 -2.511 -0.596
H7 2.747 0.168 -1.731
H8 -0.051 -1.849 -0.028
S9 1.719 -1.924 -1.621
H10 1.001 0.321 -2.020
H11 -0.356 2.786 0.913
H12 2.311 -0.110 0.766
C13 -1.728 1.133 1.311
H14 -0.655 -1.670 -1.710
H15 -0.133 -3.267 -1.111
H16 -2.694 2.951 1.774
H17 -1.809 0.053 1.277
C18 0.567 0.982 0.483
C19 1.574 0.262 0.063

Bonds of each atom but hydrogen, with their lengths:
C1: H5 1.080, C13 1.336, H16 1.083
C2: H8 1.087, S9 1.794, H14 1.090, H15 1.087
C3: H11 1.086, C13 1.459, C18 1.315
C4: H7 1.091, S9 1.823, H10 1.089, C19 1.496
O6: S9 1.483
S9: C2 1.794, C4 1.823, O6 1.483
C13: C1 1.336, C3 1.459, H17 1.084
C18: C3 1.315, C19 1.307
C19: C4 1.496, H12 1.084, C18 1.307

Double bonds: C1=C13, C3=C18, O6=S9, C18=C19

SMILES: C=CC=C=CC[S@](C)=O

Atoms in the order of the SMILES: C1, C13, C3, C18, C19, C4, S9, C2, O6


Positions:
H1 0.136 2.597 0.332
C2 -0.075 -0.580 0.584
H3 0.651 3.519 -1.078
C4 -0.714 -1.699 1.122
C5 0.149 2.605 -0.760
C6 2.793 1.091 -0.854
Si7 1.017 1.093 -1.435
H8 3.314 1.990 -1.189
H9 1.440 2.004 -3.690
H10 -1.853 0.679 2.048
C11 -1.673 0.527 3.111
H12 -0.832 -2.856 2.955
H13 -1.217 -3.393 -1.781
H14 1.477 0.244 -3.726
H15 -1.472 -1.197 4.460
H16 -0.886 2.648 -1.103
H17 -0.070 1.094 -3.668
C18 -0.281 -1.466 -1.634
C19 -1.347 -0.900 3.425
H20 -2.564 0.835 3.658
C21 0.958 1.105 -3.302
C22 -0.959 -1.851 2.566
H23 -1.588 -3.603 0.650
H24 2.848 1.058 0.234
H25 -0.129 -1.389 -2.703
C26 -0.898 -2.601 -1.118
H27 3.329 0.225 -1.242
H28 0.274 0.187 1.266
H29 -0.867 1.196 3.415
C30 0.151 -0.437 -0.790
C31 -1.107 -2.720 0.249

Bonds of each atom but hydrogen, with their lengths:
C2: C4 1.396, H28 1.084, C30 1.400
C4: C2 1.396, C22 1.473, C31 1.400
C5: H1 1.092, H3 1.090, Si7 1.870, H16 1.091
C6: Si7 1.869, H8 1.092, H24 1.090, H27 1.090
Si7: C5 1.870, C6 1.869, C21 1.868, C30 1.873
C11: H10 1.089, C19 1.497, H20 1.090, H29 1.091
C18: H25 1.082, C26 1.391, C30 1.399
C19: C11 1.497, H15 1.084, C22 1.339
C21: Si7 1.868, H9 1.091, H14 1.091, H17 1.091
C22: C4 1.473, H12 1.085, C19 1.339
C26: H13 1.081, C18 1.391, C31 1.388
C30: C2 1.400, Si7 1.873, C18 1.399
C31: C4 1.400, H23 1.083, C26 1.388

Double bond: C19=C22
Aromatic bonds: C2:C4, C2:C30, C4:C31, C18:C26, C18:C30, C26:C31

SMILES: C/C=C\c1cccc([Si](C)(C)C)c1

Atoms in the order of the SMILES: C11, C19, C22, C4, C31, C26, C18, C30, Si7, C21, C6, C5, C2


Positions:
H1 -1.390 -1.182 -0.099
H2 0.423 -1.815 1.261
O3 1.034 -2.653 -0.514
H4 -2.737 0.835 0.622
O5 0.077 -0.908 1.324
C6 -0.693 0.858 -0.097
H7 0.235 1.384 0.125
H8 -1.969 2.420 0.682
H9 1.861 0.687 -1.411
H10 2.899 -0.759 -1.472
S11 0.663 -1.369 -1.185
H12 -1.536 1.184 1.865
C13 2.069 -0.281 -0.959
C14 -1.801 1.355 0.824
H15 2.278 -0.191 0.105
C16 -0.461 -0.625 0.071
H17 -0.951 1.056 -1.140

Bonds of each atom but hydrogen, with their lengths:
O3: S11 1.496
O5: H2 0.973, C16 1.393
C6: H7 1.090, C14 1.524, C16 1.510, H17 1.093
S11: O3 1.496, C13 1.792, C16 1.842
C13: H9 1.088, H10 1.087, S11 1.792, H15 1.088
C14: H4 1.090, C6 1.524, H8 1.087, H12 1.088
C16: H1 1.096, O5 1.393, C6 1.510, S11 1.842

Double bond: O3=S11

SMILES: CC[C@H](O)[S@@](C)=O

Atoms in the order of the SMILES: C14, C6, C16, O5, S11, C13, O3


Positions:
S1 2.526 -1.533 1.645
H2 -1.042 -3.743 -0.442
H3 -2.152 -0.771 -1.029
N4 -1.460 -0.051 -1.125
H5 4.162 -0.234 2.894
H6 3.318 1.977 1.757
H7 -3.559 2.294 -0.971
O8 -0.903 2.098 -0.688
C9 -3.186 1.474 -0.362
C10 -0.099 -0.463 -1.392
N11 0.128 -2.399 0.096
C12 3.373 -0.141 2.168
H13 -3.221 1.787 0.679
O14 -0.888 -2.854 -0.769
C15 -1.747 1.217 -0.731
H16 0.475 0.433 -1.603
C17 1.546 -0.598 0.580
C18 1.869 0.736 0.641
H19 -3.823 0.604 -0.499
C20 2.920 0.995 1.559
H21 1.342 1.495 0.082
C22 0.503 -1.213 -0.228
H23 -0.084 -1.112 -2.264

Bonds of each atom but hydrogen, with their lengths:
S1: C12 1.711, C17 1.723
N4: H3 1.003, C10 1.447, C15 1.358
O8: C15 1.221
C9: H7 1.087, H13 1.088, C15 1.508, H19 1.087
C10: N4 1.447, H16 1.085, C22 1.510, H23 1.087
N11: O14 1.410, C22 1.285
C12: S1 1.711, H5 1.076, C20 1.366
O14: H2 0.960, N11 1.410
C15: N4 1.358, O8 1.221, C9 1.508
C17: S1 1.723, C18 1.374, C22 1.456
C18: C17 1.374, C20 1.419, H21 1.080
C20: H6 1.078, C12 1.366, C18 1.419
C22: C10 1.510, N11 1.285, C17 1.456

Double bonds: O8=C15, N11=C22
Aromatic bonds: S1:C12, S1:C17, C12:C20, C17:C18, C18:C20

SMILES: CC(=O)NC/C(=N\O)c1cccs1

Atoms in the order of the SMILES: C9, C15, O8, N4, C10, C22, N11, O14, C17, C18, C20, C12, S1


Positions:
C1 0.356 0.082 0.426
C2 -1.526 -1.210 -0.432
H3 -1.699 -1.588 0.568
C4 2.134 1.255 1.352
O5 2.233 2.651 1.448
H6 -0.313 0.039 -1.639
H7 -3.839 -2.408 -3.046
C8 -0.512 -0.355 -0.651
H9 2.452 2.978 0.572
H10 1.715 0.912 2.302
C11 -3.171 -2.063 -2.297
H12 0.144 -0.315 1.426
H13 3.117 0.797 1.208
N14 1.318 0.890 0.214
C15 -2.408 -1.664 -1.451

Bonds of each atom but hydrogen, with their lengths:
C1: C8 1.451, H12 1.097, N14 1.274
C2: H3 1.083, C8 1.344, C15 1.422
C4: O5 1.403, H10 1.093, H13 1.094, N14 1.447
O5: C4 1.403, H9 0.960
C8: C1 1.451, C2 1.344, H6 1.082
C11: H7 1.061, C15 1.207
N14: C1 1.274, C4 1.447
C15: C2 1.422, C11 1.207

Double bonds: C1=N14, C2=C8
Triple bond: C11#C15

SMILES: C#C/C=C/C=N/CO

Atoms in the order of the SMILES: C11, C15, C2, C8, C1, N14, C4, O5


Positions:
C1 -1.584 -0.348 -1.440
H2 2.366 0.603 2.044
C3 0.810 -0.443 -0.776
C4 0.263 0.790 1.654
F5 -2.648 0.478 -1.253
H6 2.849 -0.494 -0.121
C7 1.565 0.413 1.342
C8 -0.769 0.547 0.755
H9 -1.258 -0.270 -2.472
C10 1.838 -0.204 0.126
H11 1.019 -0.926 -1.723
Br12 -2.223 -2.189 -1.260
H13 -1.782 0.839 0.990
C14 -0.494 -0.070 -0.461
H15 0.051 1.274 2.596

Bonds of each atom but hydrogen, with their lengths:
C1: F5 1.360, H9 1.085, Br12 1.957, C14 1.491
C3: C10 1.388, H11 1.083, C14 1.392
C4: C7 1.391, C8 1.390, H15 1.080
F5: C1 1.360
C7: H2 1.082, C4 1.391, C10 1.391
C8: C4 1.390, H13 1.080, C14 1.391
C10: C3 1.388, H6 1.080, C7 1.391
Br12: C1 1.957
C14: C1 1.491, C3 1.392, C8 1.391

Aromatic bonds: C3:C10, C3:C14, C4:C7, C4:C8, C7:C10, C8:C14

SMILES: F[C@H](Br)c1ccccc1

Atoms in the order of the SMILES: F5, C1, Br12, C14, C3, C10, C7, C4, C8


Positions:
C1 -0.482 -0.924 -1.032
H2 2.712 -2.970 0.697
H3 -2.713 2.975 -0.690
C4 -2.746 2.943 0.389
C5 2.745 -2.944 -0.383
H6 1.787 -4.057 -2.057
H7 1.770 0.641 -0.677
H8 3.730 -3.051 -0.810
H9 0.532 -1.806 0.632
H10 -2.096 1.574 1.989
H11 -0.782 3.969 0.554
C12 -0.801 1.225 0.256
H13 2.350 -0.146 0.781
H14 -2.347 0.150 -0.790
H15 -3.732 3.047 0.818
H16 -0.956 -1.860 -1.335
H17 0.224 0.393 1.945
C18 1.755 -2.055 -1.077
H19 -0.534 1.812 -0.634
H20 0.779 -3.969 -0.543
H21 2.097 -1.583 -1.990
H22 -1.789 4.047 2.069
C23 0.485 0.927 1.025
H24 0.958 1.864 1.327
C25 -1.448 -0.075 -0.213
C26 1.449 0.078 0.206
H27 -1.771 -0.640 0.668
H28 -0.220 -0.391 -1.951
C29 -1.755 2.052 1.078
C30 1.582 -3.544 -1.129
C31 -1.584 3.541 1.139
C32 0.800 -1.224 -0.260

Bonds of each atom but hydrogen, with their lengths:
C1: H16 1.092, C25 1.525, H28 1.094, C32 1.526
C4: H3 1.080, H15 1.080, C29 1.500, C31 1.507
C5: H2 1.081, H8 1.079, C18 1.501, C30 1.506
C12: H19 1.099, C23 1.528, C25 1.526, C29 1.507
C18: C5 1.501, H21 1.083, C30 1.500, C32 1.507
C23: C12 1.528, H17 1.095, H24 1.092, C26 1.523
C25: C1 1.525, C12 1.526, H14 1.092, H27 1.095
C26: H7 1.095, H13 1.092, C23 1.523, C32 1.528
C29: C4 1.500, H10 1.084, C12 1.507, C31 1.500
C30: C5 1.506, H6 1.080, C18 1.500, H20 1.081
C31: C4 1.507, H11 1.081, H22 1.078, C29 1.500
C32: C1 1.526, H9 1.098, C18 1.507, C26 1.528

SMILES: C1CC1[C@@H]1CC[C@@H](C2CC2)CC1

Atoms in the order of the SMILES: C5, C30, C18, C32, C1, C25, C12, C29, C4, C31, C23, C26